Conformers of CCc1ccc2ccc(C(C)C)cc2n1, calculated (gas phase, atoms numbered as in the SMILES, hydrogens last, from a machine-learned potential, ±0.1 kcal/mol)

| conformer | shape | relative energy (kcal/mol) |
| --- | --- | --- |
| 1 | C1-C2-C3-C4 -87°; C8-C9-C10-C11 -62° | 0.00 |
| 2 | C1-C2-C3-C4 137°; C8-C9-C10-C11 -62° | 0.35 |
| 3 | C1-C2-C3-C4 -86°; C8-C9-C10-C11 -118° | 0.44 |
| 4 | C1-C2-C3-C4 122°; C8-C9-C10-C11 -117° | 0.66 |